Relaxed molecules, computed positions (Å). Atoms in the order of the SMILES, hydrogens last

{"atoms": ["C", "C", "C", "O", "Si", "Cl", "H", "H", "H", "H", "H", "H", "H", "H", "H"],
 "positions": [[0.537, -0.612, -1.962], [-0.747, -0.623, -1.147], [-0.497, -0.463, 0.336], [0.121, 0.803, 0.571], [0.533, 1.33, 2.044], [-1.127, 1.536, 3.228], [1.084, 0.314, -1.801], [0.326, -0.703, -3.026], [1.185, -1.441, -1.676], [-1.41, 0.18, -1.473], [-1.284, -1.563, -1.294], [0.16, -1.258, 0.699], [-1.438, -0.512, 0.89], [1.152, 2.644, 1.875], [1.406, 0.368, 2.735]]}

SMILES: CCCO[SiH2]Cl

{"atoms": ["N", "C", "O", "C", "O", "C", "C", "O", "H", "H", "H", "H", "H", "H", "H", "H", "H"],
 "positions": [[0.467, -2.043, -0.926], [0.074, -0.776, -1.482], [-0.986, -0.849, -2.397], [-0.291, 0.181, -0.347], [-1.359, 0.763, -0.387], [0.693, 0.369, 0.771], [0.321, 1.521, 1.687], [-0.882, 1.276, 2.389], [0.824, -2.638, -1.661], [-0.344, -2.511, -0.537], [0.954, -0.358, -1.982], [-1.666, -0.242, -2.073], [0.742, -0.568, 1.329], [1.687, 0.509, 0.337], [1.095, 1.652, 2.439], [0.252, 2.447, 1.11], [-1.58, 1.262, 1.728]]}

SMILES: N[C@@H](O)C(=O)CCO

{"atoms": ["C", "C", "C", "C", "C", "C", "S", "C", "O", "O", "H", "H", "H", "H", "H", "H", "H", "H", "H", "H"],
 "positions": [[3.444, 2.807, -1.321], [2.571, 1.819, -1.56], [1.52, 1.45, -0.636], [0.638, 0.457, -0.865], [-0.398, 0.108, 0.08], [-1.29, -0.872, -0.117], [-2.552, -1.168, 1.056], [-2.127, -2.744, 1.732], [-3.786, -1.321, 0.344], [-2.435, -0.195, 2.105], [3.396, 3.384, -0.407], [4.218, 3.056, -2.029], [2.635, 1.254, -2.482], [1.451, 2.013, 0.29], [0.695, -0.11, -1.787], [-0.463, 0.679, 1.0], [-1.328, -1.484, -1.009], [-1.166, -2.67, 2.231], [-2.913, -2.985, 2.444], [-2.108, -3.478, 0.932]]}

SMILES: C=C/C=C/C=C/S(C)(=O)=O

{"atoms": ["C", "B", "O", "C", "H", "H", "H", "H", "H", "H", "H"],
 "positions": [[-0.66, -0.264, -1.778], [0.083, 0.219, -0.493], [-0.181, -0.375, 0.687], [0.473, 0.028, 1.88], [0.061, -0.56, -2.543], [-1.228, 0.562, -2.214], [-1.338, -1.094, -1.595], [0.886, 1.112, -0.517], [-0.281, 0.287, 2.619], [1.065, -0.803, 2.255], [1.12, 0.886, 1.701]]}

SMILES: CBOC

{"atoms": ["N", "C", "C", "C", "C", "N", "O", "O", "C", "C", "H", "H", "H", "H", "H", "H", "H", "H", "H", "H", "H", "H"],
 "positions": [[-1.007, -2.431, 1.072], [-0.331, -1.416, 0.272], [-1.366, -0.46, -0.305], [-0.704, 0.667, -1.091], [0.274, 1.408, -0.194], [0.951, 2.491, -0.984], [0.806, 3.643, -0.608], [1.609, 2.148, -1.955], [1.328, 0.475, 0.381], [0.647, -0.651, 1.152], [-1.652, -2.961, 0.499], [-0.337, -3.092, 1.444], [0.235, -1.846, -0.568], [-2.056, -1.003, -0.954], [-1.955, -0.056, 0.522], [-0.155, 0.266, -1.944], [-1.455, 1.359, -1.476], [-0.249, 1.94, 0.597], [1.916, 0.07, -0.444], [2.004, 1.032, 1.029], [0.096, -0.251, 2.006], [1.403, -1.332, 1.55]]}

SMILES: N[C@H]1CC[C@H]([N+](=O)[O-])CC1

{"atoms": ["S", "C", "C", "C", "C", "Cl", "O", "N", "H", "H", "H", "H"],
 "positions": [[2.951, -1.323, -0.329], [1.511, -0.389, -0.02], [0.197, -0.715, -0.454], [-0.551, 0.304, 0.034], [-1.994, 0.639, -0.034], [-3.002, -0.691, 0.597], [0.222, 1.175, 0.703], [1.545, 0.73, 0.663], [3.755, -0.493, 0.345], [-0.131, -1.572, -1.011], [-2.194, 1.522, 0.563], [-2.31, 0.811, -1.058]]}

SMILES: Sc1cc(CCl)on1